## Effects of one substituent (calculated, isolated molecules, 298.15 K, machine-learned potential, ±0.5 kcal/mol)

### Bond dissociation enthalpy

substituent    molecule                               product                                        bond dissociation enthalpy (kcal/mol)
cyclopropyl    O=C(CC1CC1)c1cccc(-c2ccccc2)c1         O=C(CC1CC1)c1c[c]cc(-c2ccccc2)c1 + [H]         112.4
dimethylamino  CN(C)CC(=O)c1cccc(-c2ccccc2)c1         CN(C)CC(=O)c1c[c]cc(-c2ccccc2)c1 + [H]         112.6
isopropyl      CC(C)CC(=O)c1cccc(-c2ccccc2)c1         CC(C)CC(=O)c1c[c]cc(-c2ccccc2)c1 + [H]         112.6
vinyl          C=CCC(=O)c1cccc(-c2ccccc2)c1           C=CCC(=O)c1c[c]cc(-c2ccccc2)c1 + [H]           112.6
methyl         CCC(=O)c1cccc(-c2ccccc2)c1             CCC(=O)c1c[c]cc(-c2ccccc2)c1 + [H]             112.6
methylthio     CSCC(=O)c1cccc(-c2ccccc2)c1            CSCC(=O)c1c[c]cc(-c2ccccc2)c1 + [H]            112.7
methoxy        COCC(=O)c1cccc(-c2ccccc2)c1            COCC(=O)c1c[c]cc(-c2ccccc2)c1 + [H]            112.7
H              CC(=O)c1cccc(-c2ccccc2)c1              CC(=O)c1c[c]cc(-c2ccccc2)c1 + [H]              112.7
amino          NCC(=O)c1cccc(-c2ccccc2)c1             NCC(=O)c1c[c]cc(-c2ccccc2)c1 + [H]             112.7
acetyl         CC(=O)CC(=O)c1cccc(-c2ccccc2)c1        CC(=O)CC(=O)c1c[c]cc(-c2ccccc2)c1 + [H]        112.7
carbamoyl      NC(=O)CC(=O)c1cccc(-c2ccccc2)c1        NC(=O)CC(=O)c1c[c]cc(-c2ccccc2)c1 + [H]        112.7
mercapto       O=C(CS)c1cccc(-c2ccccc2)c1             O=C(CS)c1c[c]cc(-c2ccccc2)c1 + [H]             112.7
ethynyl        C#CCC(=O)c1cccc(-c2ccccc2)c1           C#CCC(=O)c1c[c]cc(-c2ccccc2)c1 + [H]           112.7
hydroxymethyl  O=C(CCO)c1cccc(-c2ccccc2)c1            O=C(CCO)c1c[c]cc(-c2ccccc2)c1 + [H]            112.8
formyl         O=CCC(=O)c1cccc(-c2ccccc2)c1           O=CCC(=O)c1c[c]cc(-c2ccccc2)c1 + [H]           112.8
chloro         O=C(CCl)c1cccc(-c2ccccc2)c1            O=C(CCl)c1c[c]cc(-c2ccccc2)c1 + [H]            112.8
hydroxy        O=C(CO)c1cccc(-c2ccccc2)c1             O=C(CO)c1c[c]cc(-c2ccccc2)c1 + [H]             112.9
cyano          N#CCC(=O)c1cccc(-c2ccccc2)c1           N#CCC(=O)c1c[c]cc(-c2ccccc2)c1 + [H]           112.9
nitro          O=C(C[N+](=O)[O-])c1cccc(-c2ccccc2)c1  O=C(C[N+](=O)[O-])c1c[c]cc(-c2ccccc2)c1 + [H]  113.0
carboxy        O=C(O)CC(=O)c1cccc(-c2ccccc2)c1        O=C(O)CC(=O)c1c[c]cc(-c2ccccc2)c1 + [H]        113.1

substituent      molecule                         product                                 bond dissociation enthalpy (kcal/mol)
amino            CC(=O)Oc1cc(N)n[nH]1             CC(=O)OC1=CC(N)=N[N]1 + [H]             89.6
methylthio       CSc1cc(OC(C)=O)[nH]n1            CSC1=N[N]C(OC(C)=O)=C1 + [H]            93.7
methoxy          COc1cc(OC(C)=O)[nH]n1            COC1=N[N]C(OC(C)=O)=C1 + [H]            94.7
mercapto         CC(=O)Oc1cc(S)n[nH]1             CC(=O)OC1=CC(S)=N[N]1 + [H]             94.8
acetamido        CC(=O)Nc1cc(OC(C)=O)[nH]n1       CC(=O)NC1=N[N]C(OC(C)=O)=C1 + [H]       94.9
hydroxy          CC(=O)Oc1cc(O)n[nH]1             CC(=O)OC1=CC(O)=N[N]1 + [H]             94.9
phenyl           CC(=O)Oc1cc(-c2ccccc2)n[nH]1     CC(=O)OC1=CC(c2ccccc2)=N[N]1 + [H]      96.5
vinyl            C=Cc1cc(OC(C)=O)[nH]n1           C=CC1=N[N]C(OC(C)=O)=C1 + [H]           96.7
tert-butyl       CC(=O)Oc1cc(C(C)(C)C)n[nH]1      CC(=O)OC1=CC(C(C)(C)C)=N[N]1 + [H]      99.1
ethynyl          C#Cc1cc(OC(C)=O)[nH]n1           C#CC1=N[N]C(OC(C)=O)=C1 + [H]           99.1
ethyl            CCc1cc(OC(C)=O)[nH]n1            CCC1=N[N]C(OC(C)=O)=C1 + [H]            99.8
aminomethyl      CC(=O)Oc1cc(CN)n[nH]1            CC(=O)OC1=CC(CN)=N[N]1 + [H]            99.8
chloro           CC(=O)Oc1cc(Cl)n[nH]1            CC(=O)OC1=CC(Cl)=N[N]1 + [H]            99.9
benzyl           CC(=O)Oc1cc(Cc2ccccc2)n[nH]1     CC(=O)OC1=CC(Cc2ccccc2)=N[N]1 + [H]     100.5
carbamoyl        CC(=O)Oc1cc(C(N)=O)n[nH]1        CC(=O)OC1=CC(C(N)=O)=N[N]1 + [H]        102.9
methoxycarbonyl  COC(=O)c1cc(OC(C)=O)[nH]n1       COC(=O)C1=N[N]C(OC(C)=O)=C1 + [H]       103.7
acetyl           CC(=O)Oc1cc(C(C)=O)n[nH]1        CC(=O)OC1=CC(C(C)=O)=N[N]1 + [H]        103.8
formyl           CC(=O)Oc1cc(C=O)n[nH]1           CC(=O)OC1=CC(C=O)=N[N]1 + [H]           104.3
carboxy          CC(=O)Oc1cc(C(=O)O)n[nH]1        CC(=O)OC1=CC(C(=O)O)=N[N]1 + [H]        104.3
nitro            CC(=O)Oc1cc([N+](=O)[O-])n[nH]1  CC(=O)OC1=CC([N+](=O)[O-])=N[N]1 + [H]  105.5

### Deprotonation enthalpy

substituent      molecule                   product                       deprotonation enthalpy (kcal/mol)
nitro            CCN1CC([N+](=O)[O-])CC1=O  CCN1C[C-]([N+](=O)[O-])CC1=O  344.0
formyl           CCN1CC(C=O)CC1=O           CCN1C[C-](C=O)CC1=O           354.3
acetyl           CCN1CC(C(C)=O)CC1=O        CCN1C[C-](C(C)=O)CC1=O        356.6
carboxy          CCN1CC(C(=O)O)CC1=O        CCN1C[C-](C(=O)O)CC1=O        357.8
methylsulfonyl   CCN1CC(S(C)(=O)=O)CC1=O    CCN1C[C-](S(C)(=O)=O)CC1=O    359.3
methoxycarbonyl  CCN1CC(C(=O)OC)CC1=O       CCN1C[C-](C(=O)OC)CC1=O       360.9
carbamoyl        CCN1CC(C(N)=O)CC1=O        CCN1C[C-](C(N)=O)CC1=O        363.7
cyano            CCN1CC(C#N)CC1=O           CCN1C[C-](C#N)CC1=O           364.1